# Computed bond lengths and angles (isolated molecules, atoms numbered as in the SMILES, hydrogens last)

## COC(=O)[C@H]1C[C@@H](C)CO1

bond: length (Å)
- C1-O2: 1.432
- O2-C3: 1.343
- C3=O4: 1.202
- C3-C5: 1.516
- C5-C6: 1.548
- C6-C7: 1.533
- C7-C8: 1.517
- C7-C9: 1.520
- C9-O10: 1.422
- O10-C5: 1.412

angle: value (degrees)
- C1-O2-C3: 114.4
- O2-C3-O4: 124.1
- O2-C3-C5: 110.5
- O4-C3-C5: 125.4
- C3-C5-C6: 109.7
- C3-C5-O10: 110.7
- C6-C5-O10: 107.1
- C5-C6-C7: 103.5
- C6-C7-C8: 114.0
- C6-C7-C9: 101.1
- C8-C7-C9: 114.2
- C7-C9-O10: 104.5
- C9-O10-C5: 107.7

## CC[C@]1(NN)[C@H](Br)CC[C@H]2CCO[C@]21Oc1ccnnn1

bond: length (Å)
- C1-C2: 1.525
- C2-C3: 1.543
- C3-N4: 1.463
- N4-N5: 1.460
- C3-C6: 1.538
- C6-Br7: 1.959
- C6-C8: 1.516
- C8-C9: 1.529
- C9-C10: 1.532
- C10-C11: 1.533
- C11-C12: 1.540
- C12-O13: 1.437
- O13-C14: 1.382
- C14-O15: 1.454
- O15-C16: 1.345
- C16:C17: 1.391
- C17:C18: 1.371
- C18:N19: 1.344
- N19:N20: 1.311
- N20:N21: 1.330
- C14-C3: 1.554
- N21:C16: 1.329
- C14-C10: 1.530

angle: value (degrees)
- C1-C2-C3: 118.7
- C2-C3-N4: 106.3
- C2-C3-C6: 115.7
- C2-C3-C14: 106.7
- N4-C3-C6: 114.6
- N4-C3-C14: 108.6
- C6-C3-C14: 104.4
- C3-N4-N5: 111.7
- C3-C6-Br7: 113.2
- C3-C6-C8: 112.0
- Br7-C6-C8: 110.8
- C6-C8-C9: 109.0
- C8-C9-C10: 114.6
- C9-C10-C11: 110.5

## CC[C@]1(NN)[C@H](Br)CC[C@H]2CCO[C@@]21Oc1ccnnn1

bond: length (Å)
- C1-C2: 1.527
- C2-C3: 1.539
- C3-N4: 1.468
- N4-N5: 1.428
- C3-C6: 1.552
- C6-Br7: 1.965
- C6-C8: 1.524
- C8-C9: 1.533
- C9-C10: 1.514
- C10-C11: 1.523
- C11-C12: 1.534
- C12-O13: 1.451
- O13-C14: 1.380
- C14-O15: 1.455
- O15-C16: 1.338
- C16:C17: 1.391
- C17:C18: 1.375
- C18:N19: 1.340
- N19:N20: 1.316
- N20:N21: 1.323
- C14-C3: 1.548
- N21:C16: 1.334
- C14-C10: 1.527

angle: value (degrees)
- C1-C2-C3: 117.2
- C2-C3-N4: 106.2
- C2-C3-C6: 111.3
- C2-C3-C14: 112.1
- N4-C3-C6: 112.6
- N4-C3-C14: 111.4
- C6-C3-C14: 103.4
- C3-N4-N5: 114.0
- C3-C6-Br7: 110.6
- C3-C6-C8: 115.8
- Br7-C6-C8: 109.0
- C6-C8-C9: 111.1
- C8-C9-C10: 108.7
- C9-C10-C11: 120.3

## Cc1ccc(-c2ccc(CN)o2)cc1

bond: length (Å)
- C1-C2: 1.502
- C2:C3: 1.393
- C3:C4: 1.389
- C4:C5: 1.396
- C5-C6: 1.455
- C6:C7: 1.362
- C7:C8: 1.430
- C8:C9: 1.358
- C9-C10: 1.488
- C10-N11: 1.463
- C9:O12: 1.365
- C5:C13: 1.398
- C13:C14: 1.386
- C14:C2: 1.396
- O12:C6: 1.366

angle: value (degrees)
- C1-C2-C3: 121.1
- C1-C2-C14: 121.0
- C3-C2-C14: 117.9
- C2-C3-C4: 121.3
- C3-C4-C5: 120.4
- C4-C5-C6: 121.1
- C4-C5-C13: 118.5
- C6-C5-C13: 120.4
- C5-C6-C7: 133.4
- C5-C6-O12: 117.1
- C7-C6-O12: 109.5
- C6-C7-C8: 106.5
- C7-C8-C9: 106.6
- C8-C9-C10: 133.9

## CC(F)(F)[C@H](c1ncncc1[Si](C)(C)C)[C@H](O)n1ncnn1

bond: length (Å)
- C1-C2: 1.499
- C2-F3: 1.368
- C2-F4: 1.375
- C2-C5: 1.531
- C5-C6: 1.512
- C6:N7: 1.340
- N7:C8: 1.329
- C8:N9: 1.330
- N9:C10: 1.333
- C10:C11: 1.402
- C11-Si12: 1.899
- Si12-C13: 1.868
- Si12-C14: 1.863
- Si12-C15: 1.865
- C5-C16: 1.529
- C16-O17: 1.389
- C16-N18: 1.468
- N18:N19: 1.322
- N19:C20: 1.325
- C20:N21: 1.349
- N21:N22: 1.310
- C11:C6: 1.399
- N22:N18: 1.322

angle: value (degrees)
- C1-C2-F3: 109.5
- C1-C2-F4: 109.1
- C1-C2-C5: 118.4
- F3-C2-F4: 105.0
- F3-C2-C5: 107.0
- F4-C2-C5: 107.0
- C2-C5-C6: 112.2
- C2-C5-C16: 112.4
- C6-C5-C16: 109.7
- C5-C6-N7: 114.3
- C5-C6-C11: 122.9
- N7-C6-C11: 122.8
- C6-N7-C8: 117.0
- N7-C8-N9: 126.5